Calculated proton affinities (gas phase, 298.15 K, ±0.5 kcal/mol)

C=Cc1coc(CO)n1:

| ion formed | atom | proton affinity (kcal/mol) |
| --- | --- | --- |
| C=Cc1coc(CO)[nH+]1 | N | 218.8 |

CC(C)c1nnco1:

| ion formed | atom | proton affinity (kcal/mol) |
| --- | --- | --- |
| CC(C)c1[nH+]nco1 | N | 212.5 |
| CC(C)c1n[nH+]co1 | N | 209.9 |

ON=CCF:

| ion formed | atom | proton affinity (kcal/mol) |
| --- | --- | --- |
| O[NH+]=CCF | N | 196.5 |
| [OH2+]N=CCF | O | 175.4 |

C=C(C)COB(O)O:

| ion formed | atom | proton affinity (kcal/mol) |
| --- | --- | --- |
| C=C(C)C[OH+]B(O)O | O | 193.0 |
| C=C(C)COB(O)[OH2+] | O | 188.7 |

C=CCN=CCC(C)C:

| ion formed | atom | proton affinity (kcal/mol) |
| --- | --- | --- |
| C=CC[NH+]=CCC(C)C | N | 228.1 |

c1ncc2c(n1)CCN2:

| ion formed | atom | proton affinity (kcal/mol) |
| --- | --- | --- |
| c1nc2c(c[nH+]1)NCC2 | N | 224.7 |
| c1ncc2c([nH+]1)CCN2 | N | 221.5 |
| c1ncc2c(n1)CC[NH2+]2 | N | 207.4 |

benzonitrile (N#Cc1ccccc1):

| ion formed | atom | proton affinity (kcal/mol) |
| --- | --- | --- |
| [NH+]#Cc1ccccc1 | N | 194.0 |

C#Cc1ccc(N)cn1:

| ion formed | atom | proton affinity (kcal/mol) |
| --- | --- | --- |
| C#Cc1ccc(N)c[nH+]1 | N | 227.9 |
| C#Cc1ccc([NH3+])cn1 | N | 202.2 |

C#CCNC(N)=O:

| ion formed | atom | proton affinity (kcal/mol) |
| --- | --- | --- |
| C#CCNC(N)=[OH+] | O | 214.6 |

CS(=O)(=O)NCBr:

| ion formed | atom | proton affinity (kcal/mol) |
| --- | --- | --- |
| CS(=O)(=[OH+])NCBr | O | 188.2 |

C=CCNC:

| ion formed | atom | proton affinity (kcal/mol) |
| --- | --- | --- |
| C=CC[NH2+]C | N | 224.2 |